Conformers, calculated (gas phase, atoms numbered as in the SMILES, hydrogens last, ±0.1 kcal/mol)

**N#C[C@H](N)CBr**

{"conformer": "1", "shape": "C2-C3-N4-H8 -62°; C2-C3-C5-Br6 65°", "relative_energy_kcal_per_mol": 0.00}
{"conformer": "2", "shape": "C2-C3-N4-H8 60°; C2-C3-C5-Br6 -174°", "relative_energy_kcal_per_mol": 0.75}
{"conformer": "3", "shape": "C2-C3-N4-H8 -180°; C2-C3-C5-Br6 -175°", "relative_energy_kcal_per_mol": 0.90}
{"conformer": "4", "shape": "C2-C3-N4-H8 67°; C2-C3-C5-Br6 -61°", "relative_energy_kcal_per_mol": 0.90}
{"conformer": "5", "shape": "C2-C3-N4-H8 65°; C2-C3-C5-Br6 -169°", "relative_energy_kcal_per_mol": 1.65}

11
N#C[C@H](N)CBr conformer 1, 0.00 kcal/mol
N -0.11 -2.59 0.60
C -0.19 -1.45 0.50
C -0.34 0.02 0.36
N -1.19 0.43 -0.74
C 1.02 0.70 0.27
Br 1.97 0.18 -1.34
H -0.80 0.38 1.29
H -0.79 0.12 -1.61
H -2.11 0.01 -0.66
H 0.88 1.77 0.22
H 1.65 0.43 1.10

11
N#C[C@H](N)CBr conformer 2, 0.75 kcal/mol
N -1.00 0.38 2.57
C -0.74 0.22 1.46
C -0.41 0.04 0.04
N -0.25 -1.38 -0.24
C 0.90 0.77 -0.23
Br 1.31 0.72 -2.13
H -1.20 0.53 -0.54
H -1.11 -1.88 -0.03
H -0.05 -1.51 -1.22
H 0.83 1.82 0.04
H 1.72 0.29 0.28

11
N#C[C@H](N)CBr conformer 3, 0.90 kcal/mol
N 1.07 -2.53 0.47
C 0.67 -1.54 0.04
C 0.11 -0.26 -0.44
N 1.19 0.69 -0.62
C -0.98 0.15 0.55
Br -1.88 1.75 -0.07
H -0.35 -0.44 -1.41
H 0.82 1.57 -0.95
H 1.67 0.86 0.25
H -1.75 -0.62 0.64
H -0.57 0.38 1.53

11
N#C[C@H](N)CBr conformer 4, 0.90 kcal/mol
N -0.87 2.10 -1.33
C -0.56 1.07 -0.90
C -0.23 -0.23 -0.28
N -1.14 -0.58 0.81
C 1.19 -0.23 0.27
Br 2.48 0.07 -1.14
H -0.31 -0.99 -1.05
H -2.06 -0.76 0.45
H -1.21 0.18 1.47
H 1.40 -1.19 0.71
H 1.33 0.56 1.00

**N#C[C@H](N)CC1CC1**

{"conformer": "1", "shape": "C2-C3-N4-H10 -63°; C2-C3-C5-C6 62°; C3-C5-C6-C7 87°", "relative_energy_kcal_per_mol": 0.00}
{"conformer": "2", "shape": "C2-C3-N4-H10 -60°; C2-C3-C5-C6 -59°; C3-C5-C6-C7 -151°", "relative_energy_kcal_per_mol": 0.11}
{"conformer": "3", "shape": "C2-C3-N4-H10 62°; C2-C3-C5-C6 -175°; C3-C5-C6-C7 -89°", "relative_energy_kcal_per_mol": 1.60}
{"conformer": "4", "shape": "C2-C3-N4-H10 178°; C2-C3-C5-C6 -61°; C3-C5-C6-C7 -151°", "relative_energy_kcal_per_mol": 1.91}
{"conformer": "5", "shape": "C2-C3-N4-H10 58°; C2-C3-C5-C6 -65°; C3-C5-C6-C7 156°", "relative_energy_kcal_per_mol": 1.93}

18
N#C[C@H](N)CC1CC1 conformer 1, 0.00 kcal/mol
N -2.03 -1.38 2.27
C -1.36 -1.48 1.33
C -0.47 -1.58 0.14
N 0.93 -1.78 0.50
C -0.63 -0.35 -0.74
C -0.24 0.93 -0.05
C 1.19 1.40 -0.08
C 0.14 2.12 -0.88
H -0.80 -2.46 -0.42
H 1.26 -0.98 1.01
H 1.03 -2.59 1.10
H -1.67 -0.29 -1.07
H -0.01 -0.49 -1.62
H -0.80 1.15 0.85
H 1.90 0.79 -0.62
H 1.58 1.90 0.79
H 0.16 1.99 -1.96
H -0.17 3.10 -0.55

18
N#C[C@H](N)CC1CC1 conformer 2, 0.11 kcal/mol
N -1.74 -1.37 2.33
C -0.76 -1.15 1.75
C 0.51 -0.83 1.06
N 1.66 -0.82 1.95
C 0.39 0.51 0.34
C -0.73 0.53 -0.67
C -0.62 1.42 -1.87
C -0.49 -0.07 -2.03
H 0.67 -1.62 0.31
H 1.53 -0.12 2.67
H 1.76 -1.71 2.42
H 0.25 1.29 1.08
H 1.34 0.69 -0.16
H -1.72 0.40 -0.26
H -1.52 1.89 -2.23
H 0.28 2.02 -1.97
H -1.30 -0.60 -2.50
H 0.50 -0.46 -2.23

18
N#C[C@H](N)CC1CC1 conformer 3, 1.60 kcal/mol
N 3.03 2.51 -0.16
C 2.16 1.80 -0.41
C 1.06 0.87 -0.75
N -0.12 1.66 -1.10
C 0.76 -0.03 0.45
C -0.28 -1.07 0.13
C -1.74 -0.77 0.32
C -1.03 -1.72 1.25
H 1.43 0.24 -1.57
H 0.07 2.23 -1.92
H -0.87 1.02 -1.34
H 0.41 0.60 1.28
H 1.69 -0.51 0.76
H -0.03 -1.72 -0.71
H -2.00 0.21 0.71
H -2.45 -1.18 -0.38
H -1.26 -2.77 1.17
H -0.82 -1.37 2.25

18
N#C[C@H](N)CC1CC1 conformer 4, 1.91 kcal/mol
N -0.83 1.94 -2.49
C -0.06 1.31 -1.90
C 0.86 0.46 -1.13
N 1.87 -0.07 -2.04
C 0.05 -0.59 -0.36
C -0.91 0.01 0.63
C -1.27 -0.75 1.87
C -0.39 0.46 1.97
H 1.36 1.10 -0.41
H 2.53 -0.63 -1.52
H 1.44 -0.67 -2.73
H 0.77 -1.22 0.18
H -0.48 -1.23 -1.07
H -1.69 0.62 0.19
H -0.81 -1.72 2.00
H -2.28 -0.67 2.24
H 0.66 0.30 2.17
H -0.80 1.36 2.40

**N#C[C@H](N)CCO**

{"conformer": "1", "shape": "C2-C3-N4-H9 61°; C2-C3-C5-C6 -173°; C3-C5-C6-O7 -71°; C5-C6-O7-H15 52°; hydrogen bond O7-H···N4 2.06 Å", "relative_energy_kcal_per_mol": 0.00}
{"conformer": "2", "shape": "C2-C3-N4-H9 173°; C2-C3-C5-C6 61°; C3-C5-C6-O7 71°; C5-C6-O7-H15 -57°; hydrogen bond O7-H···N4 2.09 Å", "relative_energy_kcal_per_mol": 1.39}
{"conformer": "3", "shape": "C2-C3-N4-H9 177°; C2-C3-C5-C6 -62°; C3-C5-C6-O7 -62°; C5-C6-O7-H15 175°", "relative_energy_kcal_per_mol": 2.54}
{"conformer": "4", "shape": "C2-C3-N4-H9 161°; C2-C3-C5-C6 174°; C3-C5-C6-O7 52°; C5-C6-O7-H15 175°", "relative_energy_kcal_per_mol": 2.68}
{"conformer": "5", "shape": "C2-C3-N4-H9 56°; C2-C3-C5-C6 -59°; C3-C5-C6-O7 -179°; C5-C6-O7-H15 -176°", "relative_energy_kcal_per_mol": 2.78}

15
N#C[C@H](N)CCO conformer 1, 0.00 kcal/mol
N -0.10 0.13 -3.34
C -0.23 0.23 -2.20
C -0.35 0.38 -0.73
N 0.46 1.48 -0.21
C 0.01 -0.94 -0.04
C -0.27 -0.90 1.45
O 0.63 -0.08 2.17
H -1.39 0.61 -0.52
H 0.17 2.36 -0.61
H 1.43 1.34 -0.47
H 1.06 -1.16 -0.22
H -0.58 -1.73 -0.50
H -1.31 -0.60 1.62
H -0.15 -1.91 1.86
H 0.62 0.78 1.72

15
N#C[C@H](N)CCO conformer 2, 1.39 kcal/mol
N 0.62 -2.67 0.98
C 0.22 -1.84 0.29
C -0.29 -0.78 -0.60
N 0.83 -0.24 -1.37
C -0.97 0.32 0.21
C -0.05 1.02 1.20
O 0.90 1.86 0.56
H -1.04 -1.26 -1.24
H 0.48 0.41 -2.06
H 1.32 -0.97 -1.87
H -1.38 1.05 -0.48
H -1.81 -0.13 0.75
H 0.44 0.28 1.84
H -0.64 1.67 1.84
H 1.38 1.29 -0.05

15
N#C[C@H](N)CCO conformer 3, 2.54 kcal/mol
N -2.52 0.69 1.14
C -1.40 0.39 1.06
C 0.01 0.00 0.92
N 0.78 0.65 1.98
C 0.54 0.45 -0.44
C -0.18 -0.18 -1.60
O 0.02 -1.59 -1.52
H 0.03 -1.09 0.95
H 1.74 0.34 1.92
H 0.44 0.36 2.89
H 0.47 1.54 -0.50
H 1.60 0.18 -0.49
H 0.22 0.21 -2.54
H -1.25 0.06 -1.56
H -0.49 -2.02 -2.20

15
N#C[C@H](N)CCO conformer 4, 2.68 kcal/mol
N -2.93 0.27 -1.79
C -2.05 0.07 -1.07
C -0.93 -0.18 -0.15
N -1.13 0.59 1.07
C 0.38 0.22 -0.84
C 1.56 0.11 0.11
O 1.53 -1.20 0.68
H -0.91 -1.26 0.02
H -0.55 0.19 1.80
H -2.09 0.51 1.38
H 0.30 1.26 -1.18
H 0.54 -0.42 -1.70
H 1.49 0.87 0.89
H 2.48 0.27 -0.45
H 2.32 -1.31 1.22